Computed bonds broken and formed (isolated molecules, 298.15 K, bond dissociation enthalpies in kcal/mol, ±0.5 kcal/mol)

C=Cc1cocc1C=C + chloromethane, CCl -> methane, C + C=Cc1coc(Cl)c1C=C
Broken: H-C in C=Cc1cocc1C=C 119.7, C-Cl in chloromethane, CCl 83.6
Formed: H-C in methane, C 104.7, C-Cl in C=Cc1coc(Cl)c1C=C 101.9
ΔH = 203.3 - 206.6 = -3.3 kcal/mol